Calculated bond dissociation enthalpies of OB(O)c1conn1 (gas phase, 298.15 K, some bonds left out, from a machine-learned potential, ±0.5 kcal/mol):

bond: radicals formed | bond dissociation enthalpy (kcal/mol)
B-O: hydroxyl radical, [OH] + O[B]c1conn1 | 151.6
C-B: O[B]O + [c]1conn1 | 132.0
O-H: [O]B(O)c1conn1 + hydrogen atom, [H] | 118.9